Geometry and vibrations of CCOc1cccc(CO)c1, C9H12O2 (calculated, gas phase, Å, at the energy minimum):

23
CCOc1cccc(CO)c1
C -0.1349 2.9865 0.5571
H -1.4140 2.8417 -1.8386
H 1.9618 -3.7651 0.2124
C -0.3938 1.7690 -0.2901
H 1.8470 -1.3735 0.9114
H 0.4508 -4.0915 1.0676
C 0.0564 0.5207 0.1549
C -1.2734 0.7368 -2.2791
C -0.8292 -0.4989 -1.8484
H 0.3320 -1.6962 1.7692
H 1.8962 -3.6271 1.9742
C 1.3397 -3.4646 1.0527
O -0.4651 2.7927 1.9251
H -0.6727 3.8417 0.1401
O 0.2407 -1.8623 -0.2861
C -1.0604 1.8767 -1.5012
C -0.1608 -0.6090 -0.6244
H 0.5574 0.4621 1.1093
H -0.9861 -1.3926 -2.4347
H -1.7946 0.8166 -3.2227
H -1.3834 2.5170 1.9662
C 0.9592 -2.0107 0.9308
H 0.9272 3.2299 0.5541

Vibrational wavenumbers, cm⁻¹: 38, 68, 110, 126, 167, 237, 258, 262, 315, 345, 400, 452, 458, 545, 602, 636, 706, 750, 801, 835, 880, 900, 915, 971, 989, 1012, 1016, 1059, 1090, 1108, 1152, 1177, 1189, 1200, 1208, 1297, 1310, 1312, 1357, 1378, 1404, 1423, 1435, 1480, 1494, 1510, 1514, 1526, 1536, 1646, 1651, 3016, 3028, 3053, 3059, 3090, 3134, 3140, 3178, 3194, 3210, 3215, 3832
Zero-point energy: 511 kJ/mol
Entropy at 298.15 K (vibrations below 60 cm^-1 counted as 60): 431.5 J/(mol K)
Rotational constants (GHz): 1.654, 0.695, 0.503